**Reaction thermochemistry (calculated, gas phase, 298.15 K, ±0.03 eV)**

reaction: ΔH (eV); Gibbs energy of reaction (eV); log10 K
C=CC=C(C=O)c1ccc(C(F)(F)F)cc1 + water (O) ⇌ C=CC=C(c1ccc(C(F)(F)F)cc1)C(O)O: -0.126; 0.359; -6.1
C=CC=C(C=O)c1ccc(C(F)(F)F)cc1 + methane (C) ⇌ C=CC=CC=O + Cc1ccc(C(F)(F)F)cc1: 0.219; 0.069; -1.2
COC(=O)Cc1cccc(C=[N+]=[N-])c1 + chlorine (ClCl) ⇌ COC(=O)Cc1cc(C=[N+]=[N-])ccc1Cl + hydrogen chloride (Cl): -1.280; -1.248; 21.1
COC(=O)Cc1cccc(C=[N+]=[N-])c1 + methane (C) ⇌ methyl acetate (COC(C)=O) + Cc1cccc(C=[N+]=[N-])c1: 0.058; -0.101; 1.7
CN1CNCC(C(F)(F)F)([Si](C)(C)C)C1 + chlorine (ClCl) ⇌ CN1CNCC(C(F)(F)F)([Si](C)(C)CCl)C1 + hydrogen chloride (Cl): -1.127; -1.074; 18.1
CN1CNCC(C(F)(F)F)([Si](C)(C)C)C1 + methane (C) ⇌ CN1CNCC(C)([Si](C)(C)C)C1 + fluoroform (FC(F)F): 0.328; 0.246; -4.2
CSN1CCN(C(=O)O)CC1 + methylamine (CN) ⇌ CNC(=O)N1CCN(SC)CC1 + water (O): -0.122; -0.068; 1.2
CSN1CCN(C(=O)O)CC1 + methanol (CO) ⇌ COC(=O)N1CCN(SC)CC1 + water (O): -0.176; -0.124; 2.1
CSCS(=O)(=O)O + hydrogen peroxide (OO) ⇌ CS(=O)CS(=O)(=O)O + water (O): -2.369; -2.256; 38.1
CSCS(=O)(=O)O + chlorine (ClCl) ⇌ CSC(Cl)S(=O)(=O)O + hydrogen chloride (Cl): -0.926; -0.901; 15.2
OCCc1nnon1 ⇌ O=CCc1nnon1 + hydrogen ([H][H]): 0.889; 0.491; -8.3
OCCc1nnon1 + chlorine (ClCl) ⇌ OC(Cl)Cc1nnon1 + hydrogen chloride (Cl): -1.399; -1.365; 23.1
COC1CC(SC)CCC1=O + water (O) ⇌ COC1CC(SC)CCC1(O)O: -0.400; 0.129; -2.2
COC1CC(SC)CCC1=O + chlorine (ClCl) ⇌ COC1CC(Cl)(SC)CCC1=O + hydrogen chloride (Cl): -1.334; -1.271; 21.5
FCc1cccc(F)c1 + nitric acid (O[N+](=O)[O-]) ⇌ O=[N+]([O-])c1ccc(CF)cc1F + water (O): -1.001; -0.943; 15.9
FCc1cccc(F)c1 + chlorine (ClCl) ⇌ Fc1cccc(C(F)Cl)c1 + hydrogen chloride (Cl): -1.300; -1.261; 21.3
COC(=O)c1nc(Br)co1 + hydrogen chloride (Cl) ⇌ COC(=O)c1nc(Cl)co1 + hydrogen bromide (Br): 0.040; 0.040; -0.7
COC(=O)c1nc(Br)co1 + methane (C) ⇌ methyl formate (COC=O) + Cc1nc(Br)co1: -0.010; -0.112; 1.9
COC(=O)CC(=O)N(C)CC1CC1 + hydrogen ([H][H]) ⇌ COC(=O)CC(=O)N(C)CC(C)C: -1.665; -1.312; 22.2
COC(=O)CC(=O)N(C)CC1CC1 + methane (C) ⇌ CCC(=O)OC + CN(C=O)CC1CC1: 0.180; 0.039; -0.7
NCBCCF + methane (C) ⇌ CBCN + CCF: 0.034; -0.062; 1.0
CON=CC=C[SiH3] + hydrogen chloride (Cl) ⇌ CON=CC(Cl)C[SiH3]: -0.445; 0.058; -1.0
CON=CC=C[SiH3] + water (O) ⇌ CON=CCC(O)[SiH3]: -0.059; 0.445; -7.5